Electron affinities of radicals, calculated (gas phase, 298.15 K, ±0.5 kcal/mol)

radical: anion; electron affinity (kcal/mol)
[NH]CCC(Cl)C(F)F: [NH-]CCC(Cl)C(F)F; 30.6
CCCOC(=O)[CH]C1CC1: CCCOC(=O)[CH-]C1CC1; 34.9
[NH]C(=O)CC=Cc1cccc(C2CC2)c1: [NH-]C(=O)CC=Cc1cccc(C2CC2)c1; 74.8
NC(=O)[CH]C=Cc1cccc(C2CC2)c1: NC(=O)[CH-]C=Cc1cccc(C2CC2)c1; 43.7
O=CC1=C[N]C(C2CC2)=N1: O=Cc1c[n-]c(C2CC2)n1; 71.4
[CH2]C(=O)OCC(=O)Nc1cccc(O)c1: [CH2-]C(=O)OCC(=O)Nc1cccc(O)c1; 61.3
CC(=O)O[CH]C(=O)Nc1cccc(O)c1: CC(=O)O[CH-]C(=O)Nc1cccc(O)c1; 45.9
CC(=O)OCC(=O)[N]c1cccc(O)c1: CC(=O)OCC(=O)[N-]c1cccc(O)c1; 69.2
CC(=O)OCC(=O)Nc1cccc([O])c1: CC(=O)OCC(=O)Nc1cccc([O-])c1; 61.1
Cc1ccc([NH])nc1: Cc1ccc([NH-])nc1; 43.4
C[C](CS)C(N)=O: C[C-](CS)C(N)=O; 37.6
CC(C[S])C(N)=O: CC(C[S-])C(N)=O; 61.3
CC(CS)C([NH])=O: CC(CS)C([NH-])=O; 70.1